Interaction energies (calculated, isolated molecules, molecules kept rigid in the shapes that they have in contact, zero with the same shapes far apart, machine-learned potential, ±0.4 kJ/mol)

Oc1ccon1 and FC(F)F (fluoroform), N···C

| distance (Å) | energy (kJ/mol) |
| --- | --- |
| 2.76 | -8 |
| 2.96 | -22 |
| 3.16 | -25 |
| 3.36 | -23 |
| 3.56 | -20 |
| 3.86 | -15 |
| 4.16 | -11 |
| 4.66 | -7 |
| 5.16 | -4 |
| 6.16 | -2 |
| 7.16 | -1 |
| 9.16 | 0 |

CC[SiH2]CF and CCl (chloromethane), Si···Cl

| distance (Å) | energy (kJ/mol) |
| --- | --- |
| 4.06 | -7 |
| 4.26 | -14 |
| 4.46 | -16 |
| 4.66 | -15 |
| 4.86 | -13 |
| 5.16 | -10 |
| 5.46 | -8 |
| 5.96 | -5 |
| 6.46 | -3 |
| 7.46 | -1 |
| 8.46 | -1 |
| 10.46 | 0 |

C=C(C)CCO and FC(F)F (fluoroform), O···C

| distance (Å) | energy (kJ/mol) |
| --- | --- |
| 2.69 | -12 |
| 2.89 | -20 |
| 3.09 | -22 |
| 3.29 | -21 |
| 3.49 | -19 |
| 3.79 | -15 |
| 4.09 | -12 |
| 4.59 | -8 |
| 5.09 | -5 |
| 6.09 | -2 |
| 7.09 | -1 |
| 9.09 | 0 |

O[C@@H]1C=N1 and c1ccncc1 (pyridine), H···N

| distance (Å) | energy (kJ/mol) |
| --- | --- |
| 1.45 | -16 |
| 1.65 | -40 |
| 1.85 | -45 |
| 2.05 | -43 |
| 2.25 | -37 |
| 2.55 | -28 |
| 2.85 | -20 |
| 3.35 | -12 |
| 3.85 | -7 |
| 4.85 | -3 |
| 5.85 | -1 |
| 7.85 | 0 |

CC(C)/C=C/S and C#N (hydrogen cyanide), S···H

| distance (Å) | energy (kJ/mol) |
| --- | --- |
| 2.23 | -10 |
| 2.43 | -17 |
| 2.63 | -19 |
| 2.83 | -18 |
| 3.03 | -16 |
| 3.33 | -13 |
| 3.63 | -10 |
| 4.13 | -7 |
| 4.63 | -5 |
| 5.63 | -2 |
| 6.63 | -1 |
| 8.63 | 0 |

NC=O (formamide) and CCCC (butane), O···C

| distance (Å) | energy (kJ/mol) |
| --- | --- |
| 2.99 | -6 |
| 3.19 | -11 |
| 3.39 | -12 |
| 3.59 | -11 |
| 3.79 | -10 |
| 4.09 | -8 |
| 4.39 | -6 |
| 4.89 | -3 |
| 5.39 | -2 |
| 6.39 | -1 |
| 7.39 | 0 |
| 9.39 | 0 |